Enthalpies of homolysis (calculated, isolated molecules, 298.15 K, some bonds left out, machine-learned potential, ±2 kJ/mol)

**COCC(O)C(C)O**

{"bond": "C-O", "radicals_formed": "methyl radical, [CH3] + CC(O)C(O)C[O]", "enthalpy_of_homolysis_kj_per_mol": 350}
{"bond": "C-O", "radicals_formed": "methoxy radical, C[O] + [CH2]C(O)C(C)O", "enthalpy_of_homolysis_kj_per_mol": 367}
{"bond": "C-C", "radicals_formed": "[CH2]OC + CC(O)[CH]O", "enthalpy_of_homolysis_kj_per_mol": 360}
{"bond": "C-O", "radicals_formed": "COC[CH]C(C)O + hydroxyl radical, [OH]", "enthalpy_of_homolysis_kj_per_mol": 411}
{"bond": "C-C", "radicals_formed": "COC[CH]O + C[CH]O", "enthalpy_of_homolysis_kj_per_mol": 356}
{"bond": "C-C", "radicals_formed": "COCC(O)[CH]O + methyl radical, [CH3]", "enthalpy_of_homolysis_kj_per_mol": 365}
{"bond": "C-O", "radicals_formed": "C[CH]C(O)COC + hydroxyl radical, [OH]", "enthalpy_of_homolysis_kj_per_mol": 410}
{"bond": "C-H", "radicals_formed": "[CH2]OCC(O)C(C)O + hydrogen atom, [H]", "enthalpy_of_homolysis_kj_per_mol": 406}
{"bond": "C-H", "radicals_formed": "CO[CH]C(O)C(C)O + hydrogen atom, [H]", "enthalpy_of_homolysis_kj_per_mol": 403}
{"bond": "C-H", "radicals_formed": "COC[C](O)C(C)O + hydrogen atom, [H]", "enthalpy_of_homolysis_kj_per_mol": 400}
{"bond": "O-H", "radicals_formed": "COCC([O])C(C)O + hydrogen atom, [H]", "enthalpy_of_homolysis_kj_per_mol": 456}
{"bond": "C-H", "radicals_formed": "COCC(O)[C](C)O + hydrogen atom, [H]", "enthalpy_of_homolysis_kj_per_mol": 393}
{"bond": "C-H", "radicals_formed": "[CH2]C(O)C(O)COC + hydrogen atom, [H]", "enthalpy_of_homolysis_kj_per_mol": 428}
{"bond": "O-H", "radicals_formed": "COCC(O)C(C)[O] + hydrogen atom, [H]", "enthalpy_of_homolysis_kj_per_mol": 450}

**COC(=O)c1ccc(O)cn1**

{"bond": "C-O", "radicals_formed": "methyl radical, [CH3] + [O]C(=O)c1ccc(O)cn1", "enthalpy_of_homolysis_kj_per_mol": 365}
{"bond": "C-O", "radicals_formed": "methoxy radical, C[O] + O=[C]c1ccc(O)cn1", "enthalpy_of_homolysis_kj_per_mol": 419}
{"bond": "C-C", "radicals_formed": "CO[C]=O + Oc1cc[c]nc1", "enthalpy_of_homolysis_kj_per_mol": 427}
{"bond": "C-O", "radicals_formed": "COC(=O)c1cc[c]cn1 + hydroxyl radical, [OH]", "enthalpy_of_homolysis_kj_per_mol": 470}
{"bond": "C-H", "radicals_formed": "[CH2]OC(=O)c1ccc(O)cn1 + hydrogen atom, [H]", "enthalpy_of_homolysis_kj_per_mol": 414}
{"bond": "C-H", "radicals_formed": "COC(=O)c1[c]cc(O)cn1 + hydrogen atom, [H]", "enthalpy_of_homolysis_kj_per_mol": 480}
{"bond": "C-H", "radicals_formed": "COC(=O)c1c[c]c(O)cn1 + hydrogen atom, [H]", "enthalpy_of_homolysis_kj_per_mol": 474}
{"bond": "O-H", "radicals_formed": "COC(=O)c1ccc([O])cn1 + hydrogen atom, [H]", "enthalpy_of_homolysis_kj_per_mol": 374}
{"bond": "C-H", "radicals_formed": "COC(=O)c1ccc(O)[c]n1 + hydrogen atom, [H]", "enthalpy_of_homolysis_kj_per_mol": 444}

**COC1C(=O)NC1C=O**

{"bond": "C-O", "radicals_formed": "methyl radical, [CH3] + [O]C1C(=O)NC1C=O", "enthalpy_of_homolysis_kj_per_mol": 339}
{"bond": "C-O", "radicals_formed": "methoxy radical, C[O] + O=CC1[CH]C(=O)N1", "enthalpy_of_homolysis_kj_per_mol": 358}
{"bond": "C-C", "radicals_formed": "COC1[CH]NC1=O + formyl radical, [CH]=O", "enthalpy_of_homolysis_kj_per_mol": 341}
{"bond": "C-H", "radicals_formed": "[CH2]OC1C(=O)NC1C=O + hydrogen atom, [H]", "enthalpy_of_homolysis_kj_per_mol": 409}
{"bond": "C-H", "radicals_formed": "CO[C]1C(=O)NC1C=O + hydrogen atom, [H]", "enthalpy_of_homolysis_kj_per_mol": 379}
{"bond": "C-H", "radicals_formed": "COC1[C](C=O)NC1=O + hydrogen atom, [H]", "enthalpy_of_homolysis_kj_per_mol": 355}
{"bond": "C-H", "radicals_formed": "COC1C(=O)NC1[C]=O + hydrogen atom, [H]", "enthalpy_of_homolysis_kj_per_mol": 378}

**CC(=O)OCOC(=O)c1cccc(S(C)(=O)=O)c1**

{"bond": "C-C", "radicals_formed": "methyl radical, [CH3] + CS(=O)(=O)c1cccc(C(=O)OCO[C]=O)c1", "enthalpy_of_homolysis_kj_per_mol": 397}
{"bond": "C-O", "radicals_formed": "acetyl radical, C[C]=O + CS(=O)(=O)c1cccc(C(=O)OC[O])c1", "enthalpy_of_homolysis_kj_per_mol": 404}
{"bond": "C-O", "radicals_formed": "CC([O])=O + [CH2]OC(=O)c1cccc(S(C)(=O)=O)c1", "enthalpy_of_homolysis_kj_per_mol": 374}
{"bond": "C-O", "radicals_formed": "[CH2]OC(C)=O + CS(=O)(=O)c1cccc(C([O])=O)c1", "enthalpy_of_homolysis_kj_per_mol": 381}
{"bond": "C-O", "radicals_formed": "CC(=O)OC[O] + CS(=O)(=O)c1cccc([C]=O)c1", "enthalpy_of_homolysis_kj_per_mol": 408}
{"bond": "C-C", "radicals_formed": "CC(=O)OCO[C]=O + CS(=O)(=O)c1c[c]ccc1", "enthalpy_of_homolysis_kj_per_mol": 450}
{"bond": "C-S", "radicals_formed": "CC(=O)OCOC(=O)c1c[c]ccc1 + C[S](=O)=O", "enthalpy_of_homolysis_kj_per_mol": 344}
{"bond": "C-S", "radicals_formed": "CC(=O)OCOC(=O)c1cccc([S](=O)=O)c1 + methyl radical, [CH3]", "enthalpy_of_homolysis_kj_per_mol": 301}
{"bond": "C-H", "radicals_formed": "[CH2]C(=O)OCOC(=O)c1cccc(S(C)(=O)=O)c1 + hydrogen atom, [H]", "enthalpy_of_homolysis_kj_per_mol": 412}
{"bond": "C-H", "radicals_formed": "CC(=O)O[CH]OC(=O)c1cccc(S(C)(=O)=O)c1 + hydrogen atom, [H]", "enthalpy_of_homolysis_kj_per_mol": 421}
{"bond": "C-H", "radicals_formed": "CC(=O)OCOC(=O)c1[c]ccc(S(C)(=O)=O)c1 + hydrogen atom, [H]", "enthalpy_of_homolysis_kj_per_mol": 479}
{"bond": "C-H", "radicals_formed": "CC(=O)OCOC(=O)c1c[c]cc(S(C)(=O)=O)c1 + hydrogen atom, [H]", "enthalpy_of_homolysis_kj_per_mol": 475}
{"bond": "C-H", "radicals_formed": "CC(=O)OCOC(=O)c1cc[c]c(S(C)(=O)=O)c1 + hydrogen atom, [H]", "enthalpy_of_homolysis_kj_per_mol": 480}
{"bond": "C-H", "radicals_formed": "[CH2]S(=O)(=O)c1cccc(C(=O)OCOC(C)=O)c1 + hydrogen atom, [H]", "enthalpy_of_homolysis_kj_per_mol": 437}
{"bond": "C-H", "radicals_formed": "CC(=O)OCOC(=O)c1[c]c(S(C)(=O)=O)ccc1 + hydrogen atom, [H]", "enthalpy_of_homolysis_kj_per_mol": 482}

**C=Cc1cc(O)cc(N)n1**

{"bond": "C-C", "radicals_formed": "vinyl radical, [CH]=C + Nc1cc(O)c[c]n1", "enthalpy_of_homolysis_kj_per_mol": 472}
{"bond": "C-O", "radicals_formed": "C=Cc1c[c]cc(N)n1 + hydroxyl radical, [OH]", "enthalpy_of_homolysis_kj_per_mol": 472}
{"bond": "C-N", "radicals_formed": "C=Cc1cc(O)c[c]n1 + amino radical, [NH2]", "enthalpy_of_homolysis_kj_per_mol": 439}
{"bond": "C-H", "radicals_formed": "[CH]=Cc1cc(O)cc(N)n1 + hydrogen atom, [H]", "enthalpy_of_homolysis_kj_per_mol": 467}
{"bond": "C-H", "radicals_formed": "C=[C]c1cc(O)cc(N)n1 + hydrogen atom, [H]", "enthalpy_of_homolysis_kj_per_mol": 463}
{"bond": "C-H", "radicals_formed": "C=Cc1[c]c(O)cc(N)n1 + hydrogen atom, [H]", "enthalpy_of_homolysis_kj_per_mol": 481}
{"bond": "O-H", "radicals_formed": "C=Cc1cc([O])cc(N)n1 + hydrogen atom, [H]", "enthalpy_of_homolysis_kj_per_mol": 395}
{"bond": "C-H", "radicals_formed": "C=Cc1cc(O)[c]c(N)n1 + hydrogen atom, [H]", "enthalpy_of_homolysis_kj_per_mol": 478}
{"bond": "N-H", "radicals_formed": "C=Cc1cc(O)cc([NH])n1 + hydrogen atom, [H]", "enthalpy_of_homolysis_kj_per_mol": 402}

**COCn1cccc1**

{"bond": "C-O", "radicals_formed": "methyl radical, [CH3] + [O]Cn1cccc1", "enthalpy_of_homolysis_kj_per_mol": 357}
{"bond": "C-O", "radicals_formed": "methoxy radical, C[O] + [CH2]n1cccc1", "enthalpy_of_homolysis_kj_per_mol": 342}
{"bond": "C-N", "radicals_formed": "[CH2]OC + C1=C[N]C=C1", "enthalpy_of_homolysis_kj_per_mol": 335}
{"bond": "C-H", "radicals_formed": "[CH2]OCn1cccc1 + hydrogen atom, [H]", "enthalpy_of_homolysis_kj_per_mol": 408}
{"bond": "C-H", "radicals_formed": "CO[CH]n1cccc1 + hydrogen atom, [H]", "enthalpy_of_homolysis_kj_per_mol": 396}
{"bond": "C-H", "radicals_formed": "COCn1[c]ccc1 + hydrogen atom, [H]", "enthalpy_of_homolysis_kj_per_mol": 501}
{"bond": "C-H", "radicals_formed": "COCn1c[c]cc1 + hydrogen atom, [H]", "enthalpy_of_homolysis_kj_per_mol": 498}

**CC(=O)c1ccc(Br)cc1**

{"bond": "C-C", "radicals_formed": "methyl radical, [CH3] + O=[C]c1ccc(Br)cc1", "enthalpy_of_homolysis_kj_per_mol": 357}
{"bond": "C-C", "radicals_formed": "acetyl radical, C[C]=O + Brc1cc[c]cc1", "enthalpy_of_homolysis_kj_per_mol": 411}
{"bond": "C-Br", "radicals_formed": "CC(=O)c1cc[c]cc1 + bromine atom, [Br]", "enthalpy_of_homolysis_kj_per_mol": 343}
{"bond": "C-H", "radicals_formed": "[CH2]C(=O)c1ccc(Br)cc1 + hydrogen atom, [H]", "enthalpy_of_homolysis_kj_per_mol": 405}
{"bond": "C-H", "radicals_formed": "CC(=O)c1[c]cc(Br)cc1 + hydrogen atom, [H]", "enthalpy_of_homolysis_kj_per_mol": 468}
{"bond": "C-H", "radicals_formed": "CC(=O)c1c[c]c(Br)cc1 + hydrogen atom, [H]", "enthalpy_of_homolysis_kj_per_mol": 477}

**OCc1ccc(N(Cc2ncc[nH]2)B(O)O)nc1**

{"bond": "C-O", "radicals_formed": "hydroxyl radical, [OH] + [CH2]c1ccc(N(Cc2ncc[nH]2)B(O)O)nc1", "enthalpy_of_homolysis_kj_per_mol": 338}
{"bond": "C-C", "radicals_formed": "[CH2]O + OB(O)N(Cc1ncc[nH]1)c1cc[c]cn1", "enthalpy_of_homolysis_kj_per_mol": 422}
{"bond": "C-N", "radicals_formed": "OCc1cc[c]nc1 + OB(O)[N]Cc1ncc[nH]1", "enthalpy_of_homolysis_kj_per_mol": 485}
{"bond": "C-N", "radicals_formed": "OCc1ccc([N]B(O)O)nc1 + [CH2]c1ncc[nH]1", "enthalpy_of_homolysis_kj_per_mol": 340}
{"bond": "C-C", "radicals_formed": "[CH2]N(B(O)O)c1ccc(CO)cn1 + [c]1ncc[nH]1", "enthalpy_of_homolysis_kj_per_mol": 450}
{"bond": "B-N", "radicals_formed": "OCc1ccc([N]Cc2ncc[nH]2)nc1 + O[B]O", "enthalpy_of_homolysis_kj_per_mol": 508}
{"bond": "B-O", "radicals_formed": "O[B]N(Cc1ncc[nH]1)c1ccc(CO)cn1 + hydroxyl radical, [OH]", "enthalpy_of_homolysis_kj_per_mol": 630}
{"bond": "O-H", "radicals_formed": "[O]Cc1ccc(N(Cc2ncc[nH]2)B(O)O)nc1 + hydrogen atom, [H]", "enthalpy_of_homolysis_kj_per_mol": 441}
{"bond": "C-H", "radicals_formed": "O[CH]c1ccc(N(Cc2ncc[nH]2)B(O)O)nc1 + hydrogen atom, [H]", "enthalpy_of_homolysis_kj_per_mol": 353}
{"bond": "C-H", "radicals_formed": "OCc1[c]cc(N(Cc2ncc[nH]2)B(O)O)nc1 + hydrogen atom, [H]", "enthalpy_of_homolysis_kj_per_mol": 469}
{"bond": "C-H", "radicals_formed": "OCc1c[c]c(N(Cc2ncc[nH]2)B(O)O)nc1 + hydrogen atom, [H]", "enthalpy_of_homolysis_kj_per_mol": 476}
{"bond": "C-H", "radicals_formed": "OCc1ccc(N([CH]c2ncc[nH]2)B(O)O)nc1 + hydrogen atom, [H]", "enthalpy_of_homolysis_kj_per_mol": 376}
{"bond": "C-H", "radicals_formed": "OCc1ccc(N(Cc2n[c]c[nH]2)B(O)O)nc1 + hydrogen atom, [H]", "enthalpy_of_homolysis_kj_per_mol": 492}
{"bond": "C-H", "radicals_formed": "OCc1ccc(N(Cc2nc[c][nH]2)B(O)O)nc1 + hydrogen atom, [H]", "enthalpy_of_homolysis_kj_per_mol": 503}
{"bond": "N-H", "radicals_formed": "OCc1ccc(N(CC2=NC=C[N]2)B(O)O)nc1 + hydrogen atom, [H]", "enthalpy_of_homolysis_kj_per_mol": 410}
{"bond": "O-H", "radicals_formed": "[O]B(O)N(Cc1ncc[nH]1)c1ccc(CO)cn1 + hydrogen atom, [H]", "enthalpy_of_homolysis_kj_per_mol": 495}
{"bond": "C-H", "radicals_formed": "OCc1[c]nc(N(Cc2ncc[nH]2)B(O)O)cc1 + hydrogen atom, [H]", "enthalpy_of_homolysis_kj_per_mol": 454}